Heats of reaction, computed (isolated molecules, 298.15 K, from a machine-learned potential, ±2 kJ/mol)

| reaction | type | reaction enthalpy (kJ/mol) | Gibbs energy of reaction (kJ/mol) | log10 K |
| --- | --- | --- | --- | --- |
| CC(C)[SiH2]CC#N + water, O = CC(C)[SiH2]CC(N)=O | addition of water to the C≡N bond | -72 | -28 | 5.0 |
| CC(C)[SiH2]CC#N + methane, C = acetonitrile, CC#N + C[SiH2]C(C)C | exchange of groups with methane | 8 | 2 | -0.4 |
| CCC[SiH2]CC(C)=O + hydroxylamine, NO = CCC[SiH2]CC(C)=NO + water, O | oxime formation | -46 | -38 | 6.7 |
| CCC[SiH2]CC(C)=O + methane, C = propane, CCC + C[SiH2]CC(C)=O | exchange of groups with methane | -1 | -10 | 1.7 |
| CCC[SiH2]OC(F)(F)F + chlorine, ClCl = CC(Cl)C[SiH2]OC(F)(F)F + hydrogen chloride, Cl | chlorination of a saturated carbon | -131 | -126 | 22.1 |
| CCC[SiH2]OC(F)(F)F + chlorine, ClCl = FC(F)(F)O[SiH2]CCCCl + hydrogen chloride, Cl | chlorination of a saturated carbon | -121 | -117 | 20.5 |
| CC[SiH2]C + chlorine, ClCl = C[SiH2]CCCl + hydrogen chloride, Cl | chlorination of a saturated carbon | -123 | -122 | 21.3 |
| CC[SiH2]C + methane, C = ethane, CC + C[SiH2]C | exchange of groups with methane | -2 | -3 | 0.5 |
| CC[SiH2]C(=O)OC + chlorine, ClCl = COC(=O)[SiH2]C(C)Cl + hydrogen chloride, Cl | chlorination of a saturated carbon | -118 | -116 | 20.2 |
| CC[SiH2]C(=O)OC + water, O = CC[SiH2]C(=O)O + methanol, CO | hydrolysis of the C(=O)-O bond | 21 | 16 | -2.8 |
| CN(C)C[SiH3] + chlorine, ClCl = CN(C)C([SiH3])Cl + hydrogen chloride, Cl | chlorination of a saturated carbon | -146 | -144 | 25.2 |
| CN(C)C[SiH3] + chlorine, ClCl = CN(C[SiH3])CCl + hydrogen chloride, Cl | chlorination of a saturated carbon | -144 | -142 | 24.9 |
| CN(C)[SiH2]CN + chlorine, ClCl = CN(C)[SiH2]C(N)Cl + hydrogen chloride, Cl | chlorination of a saturated carbon | -149 | -148 | 25.9 |
| CN(C)[SiH2]CN + chlorine, ClCl = CN(CCl)[SiH2]CN + hydrogen chloride, Cl | chlorination of a saturated carbon | -149 | -145 | 25.4 |
| COC(=O)C[SiH2]C(F)(F)F + methane, C = CC[SiH2]C(F)(F)F + methyl formate, COC=O | exchange of groups with methane | 44 | 36 | -6.4 |
| COC(=O)C[SiH2]C(F)(F)F + chlorine, ClCl = O=C(C[SiH2]C(F)(F)F)OCCl + hydrogen chloride, Cl | chlorination of a saturated carbon | -115 | -111 | 19.5 |